Computed positions (pm), displacements from the relaxed shape (pm), forces (nN, ±0.014) and work on the way back, half of force times distance (zJ), a distorted molecule. Atoms in the order of the SMILES, hydrogens last

## O=C(O)C[C@H](O)/C=C\C(=O)Oc1ccccc1

{"atoms": ["O", "C", "O", "C", "C", "O", "C", "C", "C", "O", "O", "C", "C", "C", "C", "C", "C", "H", "H", "H", "H", "H", "H", "H", "H", "H", "H", "H", "H"],
 "positions": [[-43.5, -134.3, -442.6], [-128.6, -96.7, -371.1], [-223.0, -8.2, -405.5], [-146.3, -141.0, -227.8], [-29.4, -227.5, -178.1], [-13.9, -341.5, -257.2], [-48.0, -275.8, -38.1], [-32.4, -203.4, 71.6], [10.0, -61.6, 75.8], [28.2, 9.5, -17.0], [29.8, -19.8, 204.8], [69.8, 108.2, 225.6], [-20.8, 194.9, 290.8], [21.2, 326.3, 317.8], [149.1, 371.3, 282.4], [238.0, 278.5, 219.0], [197.2, 149.6, 192.3], [-205.2, 11.8, -497.1], [-164.8, -59.6, -164.0], [-239.0, -205.3, -220.6], [61.2, -163.7, -186.0], [8.8, -308.0, -345.9], [-77.7, -373.8, -28.3], [-43.7, -249.6, 172.5], [-121.4, 157.2, 315.7], [-45.5, 392.0, 367.0], [177.9, 471.1, 302.2], [338.9, 316.0, 189.2], [264.7, 81.8, 143.7]],
 "displacements": [[0.3, -0.3, 0.7], [2.2, 1.2, -3.3], [2.7, 2.2, -1.1], [1.6, 2.8, -2.0], [-2.1, -2.8, 0.3], [-3.9, -0.1, -0.4], [-0.4, -3.4, -0.2], [-0.3, -0.5, -3.7], [-0.3, 0.3, -2.7], [2.6, -1.0, -0.5], [0.1, 2.6, -2.3], [0.0, -1.4, -1.6], [-1.9, -0.5, 1.1], [0.1, 0.5, 1.0], [0.7, 2.6, 1.4], [1.8, -2.3, 0.8], [-0.1, -0.6, 1.3], [3.1, -0.4, -0.5], [-1.8, -3.2, -1.2], [-0.8, -0.3, 0.6], [0.1, -2.7, -2.1], [0.7, 2.6, 0.4], [0.7, 2.3, 2.8], [5.6, 0.2, 1.5], [-4.2, -2.5, -1.1], [1.8, -1.7, 1.3], [-1.4, 1.0, 0.2], [3.7, 2.2, -1.1], [0.7, 1.0, 1.6]],
 "forces": [[3.224, -1.276, -3.292], [-2.971, 0.848, 4.507], [-0.123, -0.076, 0.199], [-1.484, -3.513, -0.341], [0.873, 1.817, -0.5], [0.287, -0.554, -1.503], [0.6, 3.381, -1.11], [0.288, 0.207, 3.595], [0.053, -1.358, 1.61], [0.222, 1.579, -2.356], [-0.767, -2.456, -0.187], [-1.219, 2.688, 1.437], [0.923, -0.509, -0.793], [0.94, -1.21, -0.646], [-0.08, -3.728, -1.104], [0.181, 3.454, 0.723], [0.433, -0.127, -0.297], [-0.089, 0.51, -1.048], [-0.066, 1.923, 1.058], [1.254, 1.035, -0.556], [-0.556, -0.552, 0.425], [-0.255, -0.525, 0.734], [-0.866, -3.401, 0.159], [-0.068, 0.594, -1.642], [1.097, 0.567, -0.145], [-0.897, 0.91, 0.586], [0.497, 1.154, 0.218], [-1.58, -0.988, 0.474], [0.152, -0.392, -0.203]],
 "work": [[0.0], [10.0], [0.0], [6.0], [4.0], [0.0], [6.0], [7.0], [2.0], [0.0], [3.0], [3.0], [1.0], [1.0], [6.0], [4.0], [0.0], [0.0], [4.0], [1.0], [0.0], [1.0], [4.0], [1.0], [3.0], [1.0], [0.0], [4.0], [0.0]]}

Sum of the work: 71 zJ. Energy above the relaxed shape: 71 zJ